Geometry and vibrations, computed (isolated molecules, Å, at the energy minimum)

CC(C)(C)c1ccc2cccc(Br)c2c1, C14H15Br

Vibrational wavenumbers, cm⁻¹: 40, 63, 105, 134, 176, 214, 218, 248, 262, 275, 321, 334, 341, 348, 399, 412, 426, 482, 515, 525, 538, 552, 655, 673, 680, 757, 796, 821, 834, 845, 899, 909, 916, 946, 956, 962, 980, 986, 989, 1048, 1053, 1074, 1126, 1161, 1172, 1213, 1232, 1245, 1253, 1290, 1309, 1351, 1391, 1400, 1406, 1411, 1430, 1466, 1481, 1488, 1490, 1496, 1509, 1513, 1526, 1542, 1604, 1640, 1674, 3029, 3029, 3034, 3105, 3106, 3110, 3112, 3114, 3116, 3173, 3181, 3193, 3200, 3214, 3227
Zero-point energy: 655 kJ/mol
Entropy at 298.15 K (vibrations below 60 cm^-1 counted as 60): 488.5 J/(mol K)
Rotational constants (GHz): 0.664, 0.323, 0.228

30
CC(C)(C)c1ccc2cccc(Br)c2c1 C14H15Br
H 3.556 -1.683 -0.191
H -2.324 2.584 3.801
C -2.008 1.014 0.269
H 1.050 0.130 1.497
C 2.214 -0.399 -2.141
Br 0.300 1.377 3.743
C 0.369 -0.354 -0.466
C -1.092 1.486 2.463
H 0.523 -2.572 -2.098
C -2.238 2.147 2.818
C -0.927 0.895 1.182
H 2.135 -3.085 -1.601
C 1.245 -2.540 -1.283
C 2.684 -1.144 0.178
C -3.186 1.698 0.647
H 0.813 -3.057 -0.426
H 3.006 -0.143 0.465
H 1.511 -0.380 -2.974
H -4.199 2.777 2.183
C -0.721 -0.227 -1.369
H 3.110 -0.926 -2.471
C 1.619 -1.099 -0.914
H 2.323 -1.659 1.069
H -2.685 0.522 -1.717
H -0.647 -0.658 -2.358
H 2.486 0.629 -1.903
C -1.866 0.433 -1.015
H -3.995 1.777 -0.067
C -3.299 2.253 1.894
C 0.245 0.204 0.783

CC(C)(C)c1ccc2cccc(C(F)(F)F)c2c1, C15H15F3

Vibrational wavenumbers, cm⁻¹: 39, 55, 68, 107, 114, 177, 203, 205, 238, 259, 271, 312, 318, 337, 346, 357, 361, 408, 430, 441, 482, 512, 524, 524, 553, 603, 619, 654, 668, 708, 750, 765, 809, 822, 852, 861, 904, 907, 941, 946, 956, 962, 984, 995, 1005, 1049, 1053, 1081, 1130, 1158, 1168, 1171, 1193, 1216, 1242, 1245, 1255, 1299, 1312, 1350, 1369, 1399, 1400, 1414, 1423, 1430, 1482, 1488, 1490, 1494, 1499, 1510, 1514, 1528, 1547, 1633, 1650, 1678, 3030, 3030, 3034, 3106, 3106, 3111, 3112, 3115, 3116, 3174, 3180, 3195, 3204, 3224, 3248
Zero-point energy: 695 kJ/mol
Entropy at 298.15 K (vibrations below 60 cm^-1 counted as 60): 523.0 J/(mol K)
Rotational constants (GHz): 0.639, 0.315, 0.230

33
CC(C)(C)c1ccc2cccc(C(F)(F)F)c2c1 C15H15F3
H -2.237 -0.045 1.991
H 0.467 -1.634 3.949
H 2.288 -0.349 -3.697
F -1.424 4.023 -1.964
H -0.975 1.060 0.548
H -1.954 -2.457 1.217
C 1.194 1.480 -3.796
C -0.381 -1.185 2.011
H 2.204 -1.899 -1.810
C -0.200 2.007 -1.894
C 1.106 -0.047 -1.920
C 0.194 0.801 -1.244
H -0.438 -3.311 1.513
C 1.031 -1.593 -0.058
C -1.351 -0.172 2.612
F -0.701 3.386 -0.044
C 0.287 2.333 -3.135
C -1.165 2.943 -1.223
H 1.358 -2.519 0.395
F -2.345 2.354 -0.973
C -0.281 0.414 0.038
C 0.118 -0.757 0.637
C 1.508 -1.251 -1.293
H 1.518 -2.085 2.606
C 0.814 -1.332 2.959
H -1.463 -2.848 2.870
H 1.348 -0.386 3.055
C -1.101 -2.533 1.891
H -1.675 -0.522 3.592
H -0.880 0.803 2.745
C 1.594 0.315 -3.198
H -0.025 3.252 -3.607
H 1.566 1.754 -4.772